**Reaction thermochemistry (calculated, gas phase, 298.15 K, from a machine-learned potential, ±3 kJ/mol)**

| reaction | type | ΔH (kJ/mol) | Gibbs energy of reaction (kJ/mol) |
| --- | --- | --- | --- |
| C=CC=COC(C=C)[Si](C)(C)C + hydrogen chloride (Cl) = C=CC=COC(CCCl)[Si](C)(C)C | addition of hydrogen chloride to the C=C bond | -54 | -8 |
| C=CC=COC(C=C)[Si](C)(C)C + hydrogen bromide (Br) = C=CC=COC(CCBr)[Si](C)(C)C | addition of hydrogen bromide to the C=C bond | -68 | -22 |
| C=CC=COC(C=C)[Si](C)(C)C + hydrogen bromide (Br) = C=CC(Br)COC(C=C)[Si](C)(C)C | addition of hydrogen bromide to the C=C bond | -41 | 6 |
| C=CC=COC(C=C)[Si](C)(C)C + hydrogen chloride (Cl) = C=CC=COC(C(C)Cl)[Si](C)(C)C | addition of hydrogen chloride to the C=C bond | -62 | -16 |